## Computed geometry (isolated molecules, Å, at the energy minimum)

23
C9H11NOS
H -3.1989 1.7560 2.6421
H 2.7048 -0.7825 -2.3479
H 3.7981 1.4293 -1.2113
H -2.6554 -2.2585 0.4092
C -1.9390 1.0574 1.1162
C -2.5757 0.9513 2.2816
H -2.0910 -3.0156 1.9869
S 0.5829 0.7785 0.2649
C 3.2095 1.7189 -3.1823
H -2.5024 0.0681 2.9002
C 2.2851 -0.0163 -1.7106
C -1.8826 -2.3466 1.1626
C 1.2931 -0.3456 -0.8790
O -0.5487 -2.4214 0.6492
H 2.1866 2.1012 -1.4027
H 0.9138 -1.3574 -0.8397
N 3.4687 1.9833 -4.2772
H -2.0376 1.9625 0.5294
H -0.4659 -1.1191 2.3145
C -0.9455 -1.2403 1.3495
C -1.0544 0.0038 0.5180
C 2.8818 1.3602 -1.8011
H -1.4272 -0.2671 -0.4725

Structure: C=C[C@@H](S/C=C\CC#N)[C@H]1CO1